# Isomers of C10H11N5O2S (computed, isolated molecules, 298.15 K, from a machine-learned potential, ±0.03 eV)

isomer                                 enthalpy above the lowest of these (eV)
CC(=O)[C@@]1(C)c2nc3nnsc3nc2C[C@H]1NO  2.094
NCc1cccc(NS(=O)(=O)c2nccnn2)c1         1.841
CCc1ccc(S(=O)(=O)Nc2cnccn2)nn1         1.497
NS(=O)(=O)c1ccccc1NCc1cncnn1           1.205
CCOCc1cnc(NC(=O)c2ncns2)cn1            0.000